Calculated bond lengths and angles (gas phase, atoms numbered as in the SMILES, hydrogens last):

CC(C)CC[C@@H](Br)Cc1ccccc1:

bond: length (Å)
- C1-C2: 1.525
- C2-C3: 1.524
- C2-C4: 1.529
- C4-C5: 1.525
- C5-C6: 1.516
- C6-Br7: 1.965
- C6-C8: 1.525
- C8-C9: 1.507
- C9:C10: 1.396
- C10:C11: 1.390
- C11:C12: 1.391
- C12:C13: 1.390
- C13:C14: 1.391
- C14:C9: 1.394

angle: value (degrees)
- C1-C2-C3: 110.4
- C1-C2-C4: 112.1
- C3-C2-C4: 109.6
- C2-C4-C5: 115.2
- C4-C5-C6: 115.3
- C5-C6-Br7: 110.0
- C5-C6-C8: 113.6
- Br7-C6-C8: 108.3
- C6-C8-C9: 110.9
- C8-C9-C10: 120.2
- C8-C9-C14: 121.2
- C10-C9-C14: 118.6
- C9-C10-C11: 120.8
- C10-C11-C12: 120.1

CP(C)c1nc(B(O)O)no1:

bond: length (Å)
- C1-P2: 1.831
- P2-C3: 1.835
- P2-C4: 1.822
- C4:N5: 1.299
- N5:C6: 1.389
- C6-B7: 1.572
- B7-O8: 1.350
- B7-O9: 1.356
- C6:N10: 1.303
- N10:O11: 1.405
- O11:C4: 1.341

angle: value (degrees)
- C1-P2-C3: 101.3
- C1-P2-C4: 97.5
- C3-P2-C4: 98.2
- P2-C4-N5: 128.5
- P2-C4-O11: 118.3
- N5-C4-O11: 113.0
- C4-N5-C6: 102.7
- N5-C6-B7: 120.1
- N5-C6-N10: 113.9
- B7-C6-N10: 126.0
- C6-B7-O8: 120.4
- C6-B7-O9: 117.9
- O8-B7-O9: 121.7
- C6-N10-O11: 103.7

CC(=O)NCCCCCC#N:

bond: length (Å)
- C1-C2: 1.508
- C2=O3: 1.222
- C2-N4: 1.357
- N4-C5: 1.451
- C5-C6: 1.526
- C6-C7: 1.524
- C7-C8: 1.523
- C8-C9: 1.529
- C9-C10: 1.464
- C10#N11: 1.156

angle: value (degrees)
- C1-C2-O3: 121.7
- C1-C2-N4: 115.7
- O3-C2-N4: 122.5
- C2-N4-C5: 122.5
- N4-C5-C6: 113.2
- C5-C6-C7: 113.9
- C6-C7-C8: 113.3
- C7-C8-C9: 112.1
- C8-C9-C10: 112.2
- C9-C10-N11: 178.2

FC(F)(F)N(c1ccccc1)[C@@H]1C[C@@H]2CCC[C@@H]2CN1:

bond: length (Å)
- F1-C2: 1.350
- C2-F3: 1.337
- C2-F4: 1.333
- C2-N5: 1.400
- N5-C6: 1.437
- C6:C7: 1.392
- C7:C8: 1.389
- C8:C9: 1.391
- C9:C10: 1.390
- C10:C11: 1.391
- N5-C12: 1.466
- C12-C13: 1.524
- C13-C14: 1.530
- C14-C15: 1.528
- C15-C16: 1.543
- C16-C17: 1.547
- C17-C18: 1.537
- C18-C19: 1.526
- C19-N20: 1.461
- C11:C6: 1.395
- N20-C12: 1.459
- C18-C14: 1.534

angle: value (degrees)
- F1-C2-F3: 105.7
- F1-C2-F4: 106.1
- F1-C2-N5: 115.9
- F3-C2-F4: 108.1
- F3-C2-N5: 110.5
- F4-C2-N5: 110.1
- C2-N5-C6: 115.6
- C2-N5-C12: 116.4
- C6-N5-C12: 116.5
- N5-C6-C7: 118.2
- N5-C6-C11: 121.9
- C7-C6-C11: 119.9
- C6-C7-C8: 120.1
- C7-C8-C9: 120.1